Calculated bond strengths (gas phase, 298.15 K, ±1.9 kJ/mol)

CC1CC(C)C(C)O1:

| bond | radicals formed | bond dissociation enthalpy (kJ/mol) |
| --- | --- | --- |
| C-C | methyl radical, [CH3] + CC1C[CH]OC1C | 359 |
| C-C | CC1[CH]CC(C)O1 + methyl radical, [CH3] | 368 |
| C-C | CC1[CH]OC(C)C1 + methyl radical, [CH3] | 360 |
| C-H | [CH2]C1CC(C)C(C)O1 + hydrogen atom, [H] | 429 |
| C-H | C[C]1CC(C)C(C)O1 + hydrogen atom, [H] | 387 |
| C-H | CC1[CH]C(C)C(C)O1 + hydrogen atom, [H] | 411 |
| C-H | C[C]1CC(C)OC1C + hydrogen atom, [H] | 403 |
| C-H | [CH2]C1CC(C)OC1C + hydrogen atom, [H] | 424 |
| C-H | C[C]1OC(C)CC1C + hydrogen atom, [H] | 387 |
| C-H | [CH2]C1OC(C)CC1C + hydrogen atom, [H] | 428 |

CC1CC(C)SCO1:

| bond | radicals formed | bond dissociation enthalpy (kJ/mol) |
| --- | --- | --- |
| C-C | methyl radical, [CH3] + CC1C[CH]OCS1 | 374 |
| C-C | CC1C[CH]SCO1 + methyl radical, [CH3] | 353 |
| C-H | [CH2]C1CC(C)SCO1 + hydrogen atom, [H] | 431 |
| C-H | C[C]1CC(C)SCO1 + hydrogen atom, [H] | 399 |
| C-H | CC1[CH]C(C)SCO1 + hydrogen atom, [H] | 417 |
| C-H | C[C]1CC(C)OCS1 + hydrogen atom, [H] | 388 |
| C-H | [CH2]C1CC(C)OCS1 + hydrogen atom, [H] | 425 |
| C-H | CC1CC(C)S[CH]O1 + hydrogen atom, [H] | 386 |

CC1CC(C=NO)C1:

| bond | radicals formed | bond dissociation enthalpy (kJ/mol) |
| --- | --- | --- |
| C-C | methyl radical, [CH3] + ON=CC1C[CH]C1 | 383 |
| C-C | CC1C[CH]C1 + [CH]=NO | 412 |
| N-O | CC1CC(C=[N])C1 + hydroxyl radical, [OH] | 258 |
| C-H | [CH2]C1CC(C=NO)C1 + hydrogen atom, [H] | 421 |
| C-H | C[C]1CC(C=NO)C1 + hydrogen atom, [H] | 412 |
| C-H | CC1[CH]C(C=NO)C1 + hydrogen atom, [H] | 423 |
| C-H | CC1C[C](C=NO)C1 + hydrogen atom, [H] | 358 |
| C-H | CC1CC([C]=NO)C1 + hydrogen atom, [H] | 434 |
| O-H | CC1CC(C=N[O])C1 + hydrogen atom, [H] | 351 |

CC1CC(C=O)C1:

| bond | radicals formed | bond dissociation enthalpy (kJ/mol) |
| --- | --- | --- |
| C-C | methyl radical, [CH3] + O=CC1C[CH]C1 | 379 |
| C-C | CC1C[CH]C1 + formyl radical, [CH]=O | 353 |
| C-H | [CH2]C1CC(C=O)C1 + hydrogen atom, [H] | 422 |
| C-H | C[C]1CC(C=O)C1 + hydrogen atom, [H] | 411 |
| C-H | CC1[CH]C(C=O)C1 + hydrogen atom, [H] | 420 |
| C-H | CC1C[C](C=O)C1 + hydrogen atom, [H] | 376 |
| C-H | CC1CC([C]=O)C1 + hydrogen atom, [H] | 371 |

CC1CC(F)CC(S)S1:

| bond | radicals formed | bond dissociation enthalpy (kJ/mol) |
| --- | --- | --- |
| C-C | methyl radical, [CH3] + FC1C[CH]SC(S)C1 | 352 |
| C-F | CC1C[CH]CC(S)S1 + fluorine atom, [F] | 480 |
| C-S | CC1CC(F)C[CH]S1 + sulfanyl radical, [SH] | 283 |
| C-H | [CH2]C1CC(F)CC(S)S1 + hydrogen atom, [H] | 425 |
| C-H | C[C]1CC(F)CC(S)S1 + hydrogen atom, [H] | 389 |
| C-H | CC1[CH]C(F)CC(S)S1 + hydrogen atom, [H] | 417 |
| C-H | CC1C[C](F)CC(S)S1 + hydrogen atom, [H] | 412 |
| C-H | CC1CC(F)[CH]C(S)S1 + hydrogen atom, [H] | 421 |
| C-H | CC1CC(F)C[C](S)S1 + hydrogen atom, [H] | 373 |
| S-H | CC1CC(F)CC([S])S1 + hydrogen atom, [H] | 369 |

CC1CC1(N)C=NO:

| bond | radicals formed | bond dissociation enthalpy (kJ/mol) |
| --- | --- | --- |
| C-C | methyl radical, [CH3] + NC1(C=NO)[CH]C1 | 416 |
| C-N | CC1C[C]1C=NO + amino radical, [NH2] | 356 |
| C-C | CC1C[C]1N + [CH]=NO | 415 |
| N-O | CC1CC1(N)C=[N] + hydroxyl radical, [OH] | 258 |
| C-H | [CH2]C1CC1(N)C=NO + hydrogen atom, [H] | 412 |
| C-H | C[C]1CC1(N)C=NO + hydrogen atom, [H] | 444 |
| C-H | CC1[CH]C1(N)C=NO + hydrogen atom, [H] | 457 |
| N-H | CC1CC1([NH])C=NO + hydrogen atom, [H] | 403 |
| C-H | CC1CC1(N)[C]=NO + hydrogen atom, [H] | 437 |
| O-H | CC1CC1(N)C=N[O] + hydrogen atom, [H] | 354 |

CC1CC1OCP(C)C:

| bond | radicals formed | bond dissociation enthalpy (kJ/mol) |
| --- | --- | --- |
| C-C | methyl radical, [CH3] + CP(C)COC1[CH]C1 | 414 |
| C-O | CC1[CH]C1 + CP(C)C[O] | 364 |
| C-O | CC1CC1[O] + [CH2]P(C)C | 275 |
| C-P | [CH2]OC1CC1C + C[P]C | 289 |
| C-P | C[P]COC1CC1C + methyl radical, [CH3] | 317 |
| C-H | [CH2]C1CC1OCP(C)C + hydrogen atom, [H] | 410 |
| C-H | C[C]1CC1OCP(C)C + hydrogen atom, [H] | 442 |
| C-H | CC1[CH]C1OCP(C)C + hydrogen atom, [H] | 454 |
| C-H | CC1C[C]1OCP(C)C + hydrogen atom, [H] | 431 |
| C-H | CC1CC1O[CH]P(C)C + hydrogen atom, [H] | 386 |
| C-H | [CH2]P(C)COC1CC1C + hydrogen atom, [H] | 413 |